A molecule relaxed and distorted, computed positions (Å). Atoms in the order of the SMILES, hydrogens last

**C#Cc1ccc(-c2ccc(C(F)(F)F)cc2)cc1**

195.4 kJ/mol higher:
atom x y z
C1 -0.903 5.250 -3.258
C2 -0.744 4.297 -2.669
C3 -0.578 3.084 -1.867
C4 -1.294 2.783 -0.756
C5 -1.099 1.680 -0.078
C6 -0.053 0.720 -0.481
C7 0.155 -0.532 0.297
C8 -0.958 -1.229 0.838
C9 -0.829 -2.386 1.618
C10 0.432 -2.836 1.868
C11 0.683 -4.176 2.546
F12 1.886 -4.136 3.229
F13 0.777 -5.181 1.711
F14 -0.272 -4.430 3.377
C15 1.576 -2.136 1.283
C16 1.391 -0.967 0.522
C17 0.608 0.939 -1.551
C18 0.391 2.100 -2.310
H19 -1.101 6.194 -3.851
H20 -2.101 3.562 -0.440
H21 -1.710 1.447 0.825
H22 -2.047 -0.833 0.707
H23 -1.606 -2.902 2.043
H24 2.580 -2.588 1.469
H25 2.244 -0.465 0.118
H26 1.335 0.308 -1.898
H27 1.028 2.325 -3.149

Relaxed:
atom x y z
C1 -0.935 5.284 -3.306
C2 -0.754 4.271 -2.675
C3 -0.544 3.074 -1.923
C4 -1.308 2.809 -0.783
C5 -1.102 1.647 -0.056
C6 -0.129 0.721 -0.443
C7 0.090 -0.516 0.334
C8 -0.989 -1.212 0.886
C9 -0.788 -2.375 1.616
C10 0.503 -2.855 1.805
C11 0.732 -4.133 2.553
F12 1.855 -4.090 3.278
F13 0.851 -5.178 1.720
F14 -0.273 -4.415 3.388
C15 1.589 -2.175 1.263
C16 1.381 -1.014 0.534
C17 0.635 0.993 -1.582
C18 0.432 2.151 -2.316
H19 -1.093 6.175 -3.864
H20 -2.056 3.523 -0.470
H21 -1.688 1.466 0.835
H22 -1.995 -0.851 0.724
H23 -1.629 -2.907 2.034
H24 2.591 -2.544 1.424
H25 2.229 -0.474 0.136
H26 1.377 0.279 -1.910
H27 1.018 2.347 -3.201